**Enthalpies of isomers, calculated (gas phase, 298.15 K)**

C11H12F3N (±1 kJ/mol):

isomer	relative enthalpy (kJ/mol)
NC[C@@H]1C[C@@H]1c1ccc(C(F)(F)F)cc1	2.2
NC[C@@H]1C[C@H]1c1ccc(C(F)(F)F)cc1	0.0

C7H8N2O5S (±3 kJ/mol):

isomer	relative enthalpy (kJ/mol)
CS(=O)(=O)c1cc(CO)nc([N+](=O)[O-])c1	398.7
O=C(O)[C@@H]1C[C@@H]1CS(=O)(=O)c1cnon1	375.0
NS(=O)(=O)c1ncc(C(=O)OC2CC2)o1	242.9
CC(=O)Oc1nc(O)cc(S(C)(=O)=O)n1	50.2
CC(=O)Nc1cccnc1OS(=O)(=O)O	0.0

C10H19NO (±0.9 kJ/mol):

isomer	relative enthalpy (kJ/mol)
CC(C)[C@@H]1CCC[C@@H](C(N)=O)C1	4.5
CC(C)[C@@H]1CCC[C@H](C(N)=O)C1	0.0

C6H8ClNO3 (±2 kJ/mol):

isomer	relative enthalpy (kJ/mol)
O=C1[C@@H](CCl)CC[C@@H]1[N+](=O)[O-]	392.7
O=C1CC[C@@H](Cl)C[C@@H]1[N+](=O)[O-]	373.4
O=C1CC[C@@H]([N+](=O)[O-])C[C@@H]1Cl	372.4
CC(=O)ON1C[C@@H](Cl)CC1=O	215.8
COC(=O)[C@@H]1CC(=O)N(Cl)C1	192.7
CC(=O)O[C@@H]1CC(=O)N(Cl)C1	173.8
O=C(O)[C@@H]1CCN(Cl)C(=O)C1	146.4
CC(=O)O[C@@H]1C(=O)N[C@H]1CCl	137.1
CO[C@@H]1C(=O)NC(=O)[C@H]1CCl	97.7
COC(=O)N1C[C@@H](Cl)CC1=O	71.3
CC(=O)N[C@@H]1C[C@@H](Cl)OC1=O	58.6
O=C(O)N1CC[C@@H](Cl)CC1=O	0.0

C3H7FOSi (±1.2 kJ/mol):

isomer	relative enthalpy (kJ/mol)
O/C(=C\F)C[SiH3]	291.0
O/C(=C\[SiH3])CF	283.5
CC(=O)[SiH2]CF	278.1
C=CCO[SiH2]F	0.0

C9H16FNS (±2 kJ/mol):

isomer	relative enthalpy (kJ/mol)
F[C@@H]1SC[C@H]2CCCCCN[C@@H]21	33.5
CS[C@@H]1CN[C@H]2CCCC[C@@]21F	0.0

C8H11N5O4S (±1.2 kJ/mol):

isomer	relative enthalpy (kJ/mol)
CN[C@@](CC(=O)O)(C(N)=O)/C(=N/O)c1nncs1	0.7
CN[C@@](CC(=O)O)(C(N)=O)/C(=N\O)c1nncs1	0.0

C12H10N2 (±1 kJ/mol):

isomer	relative enthalpy (kJ/mol)
C(=C/c1cccnn1)/c1ccccc1	14.0
C(=C\c1cccnn1)/c1ccccc1	0.0